Conformers (calculated, isolated molecules, atoms numbered as in the SMILES, hydrogens last, from a machine-learned potential, ±0.4 kJ/mol)

COCCO[SiH2]C(C)C:

conformer: shape | ΔE (kJ/mol)
1: C1-O2-C3-C4 168°; O2-C3-C4-O5 -66°; C3-C4-O5-Si6 66°; C4-O5-Si6-C7 155°; O5-Si6-C7-C8 -59° | 0.0
2: C1-O2-C3-C4 -168°; O2-C3-C4-O5 67°; C3-C4-O5-Si6 -66°; C4-O5-Si6-C7 -157°; O5-Si6-C7-C8 63° | 0.4
3: C1-O2-C3-C4 -173°; O2-C3-C4-O5 69°; C3-C4-O5-Si6 -96°; C4-O5-Si6-C7 129°; O5-Si6-C7-C8 61° | 3.3
4: C1-O2-C3-C4 180°; O2-C3-C4-O5 -179°; C3-C4-O5-Si6 179°; C4-O5-Si6-C7 179°; O5-Si6-C7-C8 -57° | 5.9

CC(=O)/C=C/[C@H](O)CO:

1: C1-C2-C4-C5 -178°; C4-C5-C6-O7 3°; C5-C6-O7-H16 -169°; C5-C6-C8-O9 -179°; C6-C8-O9-H19 -167°; hydrogen bond O7-H···O9 2.23 Å | 0.0
2: C1-C2-C4-C5 177°; C4-C5-C6-O7 6°; C5-C6-O7-H16 -86°; C5-C6-C8-O9 71°; C6-C8-O9-H19 -69°; hydrogen bond O7-H···O9 2.22 Å | 0.1
3: C1-C2-C4-C5 1°; C4-C5-C6-O7 -116°; C5-C6-O7-H16 52°; C5-C6-C8-O9 61°; C6-C8-O9-H19 56° | 0.8
4: C1-C2-C4-C5 -1°; C4-C5-C6-O7 7°; C5-C6-O7-H16 69°; C5-C6-C8-O9 -176°; C6-C8-O9-H19 -53° | 0.9
5: C1-C2-C4-C5 -180°; C4-C5-C6-O7 7°; C5-C6-O7-H16 72°; C5-C6-C8-O9 -176°; C6-C8-O9-H19 -53° | 1.3

C[Si](C)(C)[C@H]1[C@@H](O)S[C@@]23CCC[C@H]2NC[C@H]13:

1: C1-Si2-C5-C6 169°; C5-C6-O7-H28 86° | 0.0
2: C1-Si2-C5-C6 168°; C5-C6-O7-H28 153° | 0.5

C/N=C(\C=O)CS:

1: N2-C3-C4-O5 171°; N2-C3-C6-S7 108°; C3-C6-S7-H14 76° | 0.0
2: N2-C3-C4-O5 -173°; N2-C3-C6-S7 -109°; C3-C6-S7-H14 -75° | 0.0
3: N2-C3-C4-O5 -167°; N2-C3-C6-S7 -100°; C3-C6-S7-H14 67° | 0.3
4: N2-C3-C4-O5 12°; N2-C3-C6-S7 -113°; C3-C6-S7-H14 59° | 0.9
5: N2-C3-C4-O5 16°; N2-C3-C6-S7 -113°; C3-C6-S7-H14 -145° | 8.8

CCN(NC(F)(F)F)[C@]1(CC)C[C@]1(C#N)CC:

1: C1-C2-N3-N4 169°; C2-N3-N4-C5 -113°; N3-N4-C5-F6 65°; C2-N3-C9-C10 -43°; N3-C9-C10-C11 -63° | 0.0
2: C1-C2-N3-N4 76°; C2-N3-N4-C5 -131°; N3-N4-C5-F6 179°; C2-N3-C9-C10 -71°; N3-C9-C10-C11 66° | 2.5
3: C1-C2-N3-N4 -75°; C2-N3-N4-C5 116°; N3-N4-C5-F6 -173°; C2-N3-C9-C10 -81°; N3-C9-C10-C11 -64° | 9.3
4: C1-C2-N3-N4 39°; C2-N3-N4-C5 79°; N3-N4-C5-F6 -56°; C2-N3-C9-C10 62°; N3-C9-C10-C11 65° | 9.6
5: C1-C2-N3-N4 171°; C2-N3-N4-C5 -111°; N3-N4-C5-F6 -56°; C2-N3-C9-C10 -50°; N3-C9-C10-C11 82° | 11.2

CCN(NC(F)(F)F)[C@]1(CC)C[C@@]1(C#N)CC:

1: C1-C2-N3-N4 -72°; C2-N3-N4-C5 113°; N3-N4-C5-F6 -55°; C2-N3-C9-C10 -78°; N3-C9-C10-C11 -66° | 0.0
2: C1-C2-N3-N4 -69°; C2-N3-N4-C5 133°; N3-N4-C5-F6 -65°; C2-N3-C9-C10 -78°; N3-C9-C10-C11 -63° | 3.7
3: C1-C2-N3-N4 71°; C2-N3-N4-C5 -130°; N3-N4-C5-F6 -60°; C2-N3-C9-C10 -62°; N3-C9-C10-C11 -130° | 8.7
4: C1-C2-N3-N4 174°; C2-N3-N4-C5 -98°; N3-N4-C5-F6 174°; C2-N3-C9-C10 -55°; N3-C9-C10-C11 83° | 12.2
5: C1-C2-N3-N4 -75°; C2-N3-N4-C5 136°; N3-N4-C5-F6 174°; C2-N3-C9-C10 -89°; N3-C9-C10-C11 56° | 12.2